Conformers (computed, gas phase, atoms numbered as in the SMILES, hydrogens last, machine-learned potential, ±0.4 kJ/mol)

O=S(=O)(Nc1ccccc1F)[C@H]1CCC[C@@H]2CCCC[C@H]2O1:

conformer: shape | energy above the lowest (kJ/mol)
- 1: O1-S2-N4-C5 -50°; S2-N4-C5-C6 56°; O1-S2-C12-C13 33°; C15 on C16 equatorial; O22 on C21 equatorial | 0.0
- 2: O1-S2-N4-C5 -20°; S2-N4-C5-C6 -22°; O1-S2-C12-C13 -65°; C15 on C16 equatorial; O22 on C21 equatorial | 1.7
- 3: O1-S2-N4-C5 -15°; S2-N4-C5-C6 -30°; O1-S2-C12-C13 -65°; C15 on C16 equatorial; O22 on C21 equatorial | 1.7
- 4: O1-S2-N4-C5 -154°; S2-N4-C5-C6 -21°; O1-S2-C12-C13 68°; C15 on C16 equatorial; O22 on C21 equatorial | 4.8
- 5: O1-S2-N4-C5 -57°; S2-N4-C5-C6 48°; O1-S2-C12-C13 173°; C15 on C16 equatorial; O22 on C21 equatorial | 8.3

O=S(=O)(Nc1ccccc1F)[C@H]1CCC[C@@H]2CCCC[C@@H]2O1:

- 1: O1-S2-N4-C5 -57°; S2-N4-C5-C6 51°; O1-S2-C12-C13 175°; C15 on C16 equatorial; O22 on C21 axial | 0.0
- 2: O1-S2-N4-C5 177°; S2-N4-C5-C6 -48°; O1-S2-C12-C13 175°; C15 on C16 equatorial; O22 on C21 axial | 3.2
- 3: O1-S2-N4-C5 -169°; S2-N4-C5-C6 -53°; O1-S2-C12-C13 -63°; C15 on C16 equatorial; O22 on C21 axial | 3.3
- 4: O1-S2-N4-C5 -47°; S2-N4-C5-C6 65°; O1-S2-C12-C13 -70°; C15 on C16 axial; O22 on C21 equatorial | 6.7
- 5: O1-S2-N4-C5 -168°; S2-N4-C5-C6 -55°; O1-S2-C12-C13 -66°; C15 on C16 axial; O22 on C21 equatorial | 7.5

C=C[C@H](NC(=O)c1ccccc1)[N+](=O)[O-]:

- 1: C1-C2-C3-N4 -15°; C2-C3-N4-C5 165°; C3-N4-C5-O6 -9°; N4-C5-C7-C8 -161°; C2-C3-N13-O14 109° | 0.0
- 2: C1-C2-C3-N4 -16°; C2-C3-N4-C5 154°; C3-N4-C5-O6 -16°; N4-C5-C7-C8 151°; C2-C3-N13-O14 111° | 1.3
- 3: C1-C2-C3-N4 -131°; C2-C3-N4-C5 172°; C3-N4-C5-O6 -7°; N4-C5-C7-C8 21°; C2-C3-N13-O14 -84° | 3.3
- 4: C1-C2-C3-N4 -131°; C2-C3-N4-C5 165°; C3-N4-C5-O6 -12°; N4-C5-C7-C8 -31°; C2-C3-N13-O14 -83° | 5.6

NS(=O)(=O)[C@H]1OC[C@H](Br)[C@H](O)S1:

- 1: H13-N1-S2-O3 117°; N1-S2-C5-O6 169°; C8-C10-O11-H20 -52°; S2 on C5 axial; Br9 on C8 axial; O11 on C10 equatorial | 0.0
- 2: H13-N1-S2-O3 177°; N1-S2-C5-O6 -50°; C8-C10-O11-H20 -175°; S2 on C5 equatorial; Br9 on C8 equatorial; O11 on C10 axial | 1.5
- 3: H13-N1-S2-O3 46°; N1-S2-C5-O6 -50°; C8-C10-O11-H20 58°; S2 on C5 equatorial; Br9 on C8 equatorial; O11 on C10 axial | 2.9
- 4: H13-N1-S2-O3 138°; N1-S2-C5-O6 52°; C8-C10-O11-H20 -53°; S2 on C5 axial; Br9 on C8 axial; O11 on C10 equatorial | 4.2
- 5: H13-N1-S2-O3 -5°; N1-S2-C5-O6 -56°; C8-C10-O11-H20 -176°; S2 on C5 equatorial; Br9 on C8 equatorial; O11 on C10 axial | 7.3

NS(=O)(=O)[C@H]1OC[C@H](Br)[C@@H](O)S1:

- 1: H13-N1-S2-O3 170°; N1-S2-C5-O6 174°; C8-C10-O11-H20 58°; hydrogen bond O11-H···O3 1.94 Å | 0.0
- 2: H13-N1-S2-O3 -180°; N1-S2-C5-O6 -51°; C8-C10-O11-H20 -61°; S2 on C5 equatorial; Br9 on C8 equatorial; O11 on C10 equatorial | 6.3
- 3: H13-N1-S2-O3 177°; N1-S2-C5-O6 -50°; C8-C10-O11-H20 -168°; S2 on C5 equatorial; Br9 on C8 equatorial; O11 on C10 equatorial | 7.2
- 4: H13-N1-S2-O3 138°; N1-S2-C5-O6 -62°; C8-C10-O11-H20 85° | 8.6
- 5: H13-N1-S2-O3 -141°; N1-S2-C5-O6 -56°; C8-C10-O11-H20 -59°; S2 on C5 equatorial; Br9 on C8 equatorial; O11 on C10 equatorial | 12.6

NS(=O)(=O)[C@H]1OC[C@@H](Br)[C@H](O)S1:

- 1: H13-N1-S2-O3 -50°; N1-S2-C5-O6 -50°; C8-C10-O11-H20 -169°; S2 on C5 equatorial; Br9 on C8 axial; O11 on C10 axial | 0.0
- 2: H13-N1-S2-O3 171°; N1-S2-C5-O6 172°; C8-C10-O11-H20 66°; S2 on C5 axial; Br9 on C8 equatorial; O11 on C10 equatorial | 0.8
- 3: H13-N1-S2-O3 -175°; N1-S2-C5-O6 49°; C8-C10-O11-H20 161°; S2 on C5 axial; Br9 on C8 equatorial; O11 on C10 equatorial | 1.5
- 4: H13-N1-S2-O3 -125°; N1-S2-C5-O6 53°; C8-C10-O11-H20 66°; S2 on C5 axial; Br9 on C8 equatorial; O11 on C10 equatorial | 2.4
- 5: H13-N1-S2-O3 132°; N1-S2-C5-O6 -55°; C8-C10-O11-H20 -168°; S2 on C5 equatorial; Br9 on C8 axial; O11 on C10 axial | 8.7